Computed bond dissociation enthalpies (gas phase, 298.15 K, machine-learned potential, ±0.019 eV):

C=CC=NSC

bond	radicals formed	bond dissociation enthalpy (eV)
C-C	[CH]=C (vinyl radical) + [CH]=NSC	4.600
N-S	C=CC=[N] + C[S]	2.583
C-S	C=CC=N[S] + [CH3] (methyl radical)	2.816
C-H	[CH]=CC=NSC + [H] (hydrogen atom)	4.854
C-H	C=[C]C=NSC + [H] (hydrogen atom)	4.309
C-H	C=C[C]=NSC + [H] (hydrogen atom)	4.243
C-H	[CH2]SN=CC=C + [H] (hydrogen atom)	4.075

C#Cc1ccc(S)o1

bond	radicals formed	bond dissociation enthalpy (eV)
C-C	[C]#C + Sc1cc[c]o1	6.332
C-S	C#Cc1cc[c]o1 + [SH] (sulfanyl radical)	4.102
C-H	[C]#Cc1ccc(S)o1 + [H] (hydrogen atom)	5.340
C-H	C#Cc1[c]cc(S)o1 + [H] (hydrogen atom)	5.218
C-H	C#Cc1c[c]c(S)o1 + [H] (hydrogen atom)	5.226
S-H	C#Cc1ccc([S])o1 + [H] (hydrogen atom)	3.130